Conformers, computed (gas phase, atoms numbered as in the SMILES, hydrogens last, ±0.4 kJ/mol):

**NC[C@@H]1CC[C@H]2CCN(C(=O)c3cnsc3)[C@H]2C1**

conformer  shape                                                                                                                                ΔE (kJ/mol)
1          H19-N1-C2-C3 -65°; N1-C2-C3-C4 -180°; C8-N9-C10-O11 175°; N9-C10-C12-C13 158°; C2 on C3 axial; C7 on C6 axial; N9 on C17 equatorial  0.00
2          H19-N1-C2-C3 166°; N1-C2-C3-C4 -179°; C8-N9-C10-O11 -3°; N9-C10-C12-C13 46°; C2 on C3 axial; C7 on C6 axial; N9 on C17 equatorial    0.14
3          H19-N1-C2-C3 -55°; N1-C2-C3-C4 -61°; C8-N9-C10-O11 -3°; N9-C10-C12-C13 46°; C2 on C3 axial; C7 on C6 axial; N9 on C17 equatorial     4.05
4          H19-N1-C2-C3 69°; N1-C2-C3-C4 -170°; C8-N9-C10-O11 177°; N9-C10-C12-C13 156°; C2 on C3 axial; C7 on C6 axial; N9 on C17 equatorial   4.87
5          H19-N1-C2-C3 144°; N1-C2-C3-C4 60°; C8-N9-C10-O11 1°; N9-C10-C12-C13 40°                                                             5.34

**C=CC/C=C\C=C/F**

conformer  shape                                                  ΔE (kJ/mol)
1          C1-C2-C3-C4 -10°; C2-C3-C4-C5 109°; C4-C5-C6-C7 178°   0.00
2          C1-C2-C3-C4 115°; C2-C3-C4-C5 113°; C4-C5-C6-C7 179°   0.03
3          C1-C2-C3-C4 -121°; C2-C3-C4-C5 110°; C4-C5-C6-C7 179°  1.88
4          C1-C2-C3-C4 -123°; C2-C3-C4-C5 95°; C4-C5-C6-C7 179°   2.13
5          C1-C2-C3-C4 116°; C2-C3-C4-C5 136°; C4-C5-C6-C7 47°    11.12

**C=CC/C=C\C=C\F**

conformer  shape                                                   ΔE (kJ/mol)
1          C1-C2-C3-C4 116°; C2-C3-C4-C5 113°; C4-C5-C6-C7 179°    0.00
2          C1-C2-C3-C4 -11°; C2-C3-C4-C5 109°; C4-C5-C6-C7 179°    0.05
3          C1-C2-C3-C4 123°; C2-C3-C4-C5 -117°; C4-C5-C6-C7 -179°  1.77
4          C1-C2-C3-C4 -9°; C2-C3-C4-C5 101°; C4-C5-C6-C7 -42°     7.37

**CCc1ncnc(CN)n1**

conformer  shape                                                 ΔE (kJ/mol)
1          C1-C2-C3-N4 -86°; N6-C7-C8-N9 12°; C7-C8-N9-H19 64°   0.00
2          C1-C2-C3-N4 -93°; N6-C7-C8-N9 -12°; C7-C8-N9-H19 51°  0.10
3          C1-C2-C3-N4 86°; N6-C7-C8-N9 166°; C7-C8-N9-H19 48°   0.23
4          C1-C2-C3-N4 87°; N6-C7-C8-N9 -30°; C7-C8-N9-H19 47°   2.75
5          C1-C2-C3-N4 94°; N6-C7-C8-N9 29°; C7-C8-N9-H19 -166°  2.96

**O=[N+]([O-])NC(=S)Nc1ccc(F)cc1**

conformer  shape                                                                                                  ΔE (kJ/mol)
1          O1-N2-N4-C5 179°; N2-N4-C5-S6 179°; N4-C5-N7-C8 -180°; C5-N7-C8-C9 9°; hydrogen bond N7-H···O3 1.81 Å  0.00
2          O1-N2-N4-C5 19°; N2-N4-C5-S6 123°; N4-C5-N7-C8 -12°; C5-N7-C8-C9 141°                                  17.18

**CC#CC(C[C@@H]1CO1)(OC)OC**

conformer  shape                                                                       ΔE (kJ/mol)
1          C3-C4-C5-C6 56°; C4-C5-C6-C7 -98°; C3-C4-O9-C10 57°; C3-C4-O11-C12 178°     0.00
2          C3-C4-C5-C6 -172°; C4-C5-C6-C7 163°; C3-C4-O9-C10 62°; C3-C4-O11-C12 59°    0.70
3          C3-C4-C5-C6 -62°; C4-C5-C6-C7 -109°; C3-C4-O9-C10 57°; C3-C4-O11-C12 -178°  1.87
4          C3-C4-C5-C6 62°; C4-C5-C6-C7 -93°; C3-C4-O9-C10 53°; C3-C4-O11-C12 59°      2.73
5          C3-C4-C5-C6 -54°; C4-C5-C6-C7 160°; C3-C4-O9-C10 -45°; C3-C4-O11-C12 -58°   3.61